**Enthalpies of homolysis, calculated (gas phase, 298.15 K, ±2 kJ/mol)**

N#CC(N)(C[SiH3])Cc1ccccc1:

bond: radicals formed, enthalpy of homolysis (kJ/mol)
- C-C: N#C[C](N)C[SiH3] + [CH2]c1ccccc1, 261
- C-C: N#C[C](N)Cc1ccccc1 + [CH2][SiH3], 300
- C-N: N#C[C](C[SiH3])Cc1ccccc1 + [NH2], 320
- C-Si: [CH2]C(N)(C#N)Cc1ccccc1 + [SiH3], 366
- Si-H: N#CC(N)(C[SiH2])Cc1ccccc1 + [H], 387
- C-H: N#CC(N)([CH]c1ccccc1)C[SiH3] + [H], 388
- C-H: N#CC(N)([CH][SiH3])Cc1ccccc1 + [H], 410
- N-H: N#CC([NH])(C[SiH3])Cc1ccccc1 + [H], 434
- C-C: [CH2]C(N)(C#N)C[SiH3] + [c]1ccccc1, 443
- C-C: [C]#N + N[C](C[SiH3])Cc1ccccc1, 464
- C-H: N#CC(N)(C[SiH3])Cc1c[c]ccc1 + [H], 472
- C-H: N#CC(N)(C[SiH3])Cc1[c]cccc1 + [H], 472
- C-H: N#CC(N)(C[SiH3])Cc1cc[c]cc1 + [H], 473

Fc1cc2ccc(Br)cc2o1:

- C-Br: Fc1cc2cc[c]cc2o1 + [Br], 343
- C-H: Fc1cc2[c]cc(Br)cc2o1 + [H], 476
- C-H: Fc1cc2c[c]c(Br)cc2o1 + [H], 479
- C-H: Fc1cc2ccc(Br)[c]c2o1 + [H], 488
- C-H: Fc1[c]c2ccc(Br)cc2o1 + [H], 512
- C-F: [F] + Brc1ccc2c[c]oc2c1, 549

CC(=O)NCOC(=O)NCC(N)=O:

- C-C: [CH2]NC(=O)OCNC(C)=O + N[C]=O, 329
- C-H: CC(=O)NCOC(=O)N[CH]C(N)=O + [H], 343
- C-O: [CH2]NC(C)=O + NC(=O)CNC([O])=O, 354
- C-C: [CH3] + NC(=O)CNC(=O)OCN[C]=O, 360
- C-N: CC(=O)NCOC([NH])=O + [CH2]C(N)=O, 383
- C-N: C[C]=O + [NH]COC(=O)NCC(N)=O, 400
- C-N: CC([NH])=O + [CH2]OC(=O)NCC(N)=O, 403
- C-H: CC(=O)N[CH]OC(=O)NCC(N)=O + [H], 405
- C-N: CC(=O)NCOC(=O)NC[C]=O + [NH2], 411
- C-O: CC(=O)NC[O] + NC(=O)CN[C]=O, 411
- C-N: CC(=O)NCO[C]=O + [NH]CC(N)=O, 412
- C-H: [CH2]C(=O)NCOC(=O)NCC(N)=O + [H], 412
- N-H: CC(=O)NCOC(=O)[N]CC(N)=O + [H], 441
- N-H: CC(=O)[N]COC(=O)NCC(N)=O + [H], 451
- N-H: CC(=O)NCOC(=O)NCC([NH])=O + [H], 460

OCCC(O)Cl:

- C-Cl: O[CH]CCO + [Cl], 351
- C-C: [CH2]O + [CH2]C(O)Cl, 374
- C-C: [CH2]CO + O[CH]Cl, 380
- C-H: O[CH]CC(O)Cl + [H], 398
- C-H: OCC[C](O)Cl + [H], 402
- C-O: [OH] + [CH2]CC(O)Cl, 404
- C-O: OCC[CH]Cl + [OH], 413
- C-H: OC[CH]C(O)Cl + [H], 421
- O-H: [O]CCC(O)Cl + [H], 444
- O-H: [O]C(Cl)CCO + [H], 448

CSCCc1cccc(Br)c1:

- C-C: [CH2]SC + [CH2]c1cccc(Br)c1, 294
- C-S: C[S] + [CH2]Cc1cccc(Br)c1, 308
- C-S: [CH3] + [S]CCc1cccc(Br)c1, 310
- C-Br: CSCCc1c[c]ccc1 + [Br], 344
- C-H: CSC[CH]c1cccc(Br)c1 + [H], 365
- C-H: CS[CH]Cc1cccc(Br)c1 + [H], 390
- C-H: [CH2]SCCc1cccc(Br)c1 + [H], 392
- C-C: [CH2]CSC + Brc1c[c]ccc1, 429
- C-H: CSCCc1c[c]cc(Br)c1 + [H], 472
- C-H: CSCCc1[c]ccc(Br)c1 + [H], 473
- C-H: CSCCc1[c]c(Br)ccc1 + [H], 476
- C-H: CSCCc1cc[c]c(Br)c1 + [H], 478

C#CCNC(=O)Nc1ccc(F)cc1:

- C-N: C#C[CH2] + [NH]C(=O)Nc1ccc(F)cc1, 317
- C-N: C#CCN[C]=O + [NH]c1ccc(F)cc1, 335
- C-H: C#C[CH]NC(=O)Nc1ccc(F)cc1 + [H], 344
- N-H: C#CCNC(=O)[N]c1ccc(F)cc1 + [H], 377
- C-N: C#CC[NH] + O=[C]Nc1ccc(F)cc1, 391
- N-H: C#CC[N]C(=O)Nc1ccc(F)cc1 + [H], 420
- C-N: C#CCNC([NH])=O + Fc1cc[c]cc1, 439
- C-H: C#CCNC(=O)Nc1[c]cc(F)cc1 + [H], 473
- C-H: C#CCNC(=O)Nc1c[c]c(F)cc1 + [H], 481
- C-C: [C]#C + [CH2]NC(=O)Nc1ccc(F)cc1, 486
- C-F: C#CCNC(=O)Nc1cc[c]cc1 + [F], 529
- C-H: [C]#CCNC(=O)Nc1ccc(F)cc1 + [H], 557

CC(=O)Oc1ccc(S)cn1:

- C-O: C[C]=O + [O]c1ccc(S)cn1, 318
- S-H: CC(=O)Oc1ccc([S])cn1 + [H], 335
- C-S: CC(=O)Oc1cc[c]cn1 + [SH], 370
- C-C: [CH3] + O=[C]Oc1ccc(S)cn1, 387
- C-O: CC([O])=O + Sc1cc[c]nc1, 412
- C-H: [CH2]C(=O)Oc1ccc(S)cn1 + [H], 414
- C-H: CC(=O)Oc1ccc(S)[c]n1 + [H], 452
- C-H: CC(=O)Oc1c[c]c(S)cn1 + [H], 473
- C-H: CC(=O)Oc1[c]cc(S)cn1 + [H], 477

COCN(C)C(=O)CC#N:

- C-C: COCN(C)[C]=O + [CH2]C#N, 318
- C-O: C[O] + [CH2]N(C)C(=O)CC#N, 344
- C-O: [CH3] + CN(C[O])C(=O)CC#N, 356
- C-N: [CH2]OC + C[N]C(=O)CC#N, 381
- C-N: COC[N]C(=O)CC#N + [CH3], 384
- C-H: COCN(C)C(=O)[CH]C#N + [H], 388
- C-H: [CH2]N(COC)C(=O)CC#N + [H], 394
- C-N: C[N]COC + N#CC[C]=O, 395
- C-H: CO[CH]N(C)C(=O)CC#N + [H], 398
- C-H: [CH2]OCN(C)C(=O)CC#N + [H], 408
- C-C: [CH2]C(=O)N(C)COC + [C]#N, 481